## Conformers of C1=C(c2cccs2)[C@@H]1Cc1ccccc1 (computed, isolated molecules, atoms numbered as in the SMILES, hydrogens last, from a machine-learned potential, ±0.1 kcal/mol)

{"conformer": "1", "shape": "C1-C2-C3-C4 178°; C2-C8-C9-C10 89°; C8-C9-C10-C11 81°", "energy_above_the_lowest_kcal_per_mol": 0.00}
{"conformer": "2", "shape": "C1-C2-C3-C4 -2°; C2-C8-C9-C10 -34°; C8-C9-C10-C11 87°", "energy_above_the_lowest_kcal_per_mol": 1.04}
{"conformer": "3", "shape": "C1-C2-C3-C4 179°; C2-C8-C9-C10 -145°; C8-C9-C10-C11 91°", "energy_above_the_lowest_kcal_per_mol": 1.15}
{"conformer": "4", "shape": "C1-C2-C3-C4 179°; C2-C8-C9-C10 -151°; C8-C9-C10-C11 86°", "energy_above_the_lowest_kcal_per_mol": 1.18}